Calculated enthalpies of isomers (isolated molecules, 298.15 K)

C9H7F3O4 (±1.1 kJ/mol):

isomer,enthalpy above the lowest of these (kJ/mol)
O=C1OC[C@H](OC(F)(F)F)[C@H]1c1ccco1,0.0
O=C1OC[C@H](OC(F)(F)F)[C@@H]1c1ccco1,1.4

C7H8F3NO (±0.9 kJ/mol):

isomer,enthalpy above the lowest of these (kJ/mol)
C=CC[C@H]1NC(=O)[C@@H]1C(F)(F)F,0.0
C=CC[C@H]1NC(=O)[C@H]1C(F)(F)F,6.5

C16H12N4O (±1.3 kJ/mol):

isomer,enthalpy above the lowest of these (kJ/mol)
C(=N\c1ncnc2ncccc12)/c1cccc2c1OCC2,0.0
C(=N/c1ncnc2ncccc12)/c1cccc2c1OCC2,15.0

C7H9FO2 (±0.8 kJ/mol):

isomer,enthalpy above the lowest of these (kJ/mol)
CC(=O)[C@H](C=O)/C=C/CF,0.0
CC(=O)[C@H](C=O)/C=C\CF,4.7

C12H10N2O3 (±1.1 kJ/mol):

isomer,enthalpy above the lowest of these (kJ/mol)
N#CC/C=C/C(=O)Cc1ccc([N+](=O)[O-])cc1,0.0
N#CC/C=C\C(=O)Cc1ccc([N+](=O)[O-])cc1,7.8

C15H26FNO4S (±1.3 kJ/mol):

isomer,enthalpy above the lowest of these (kJ/mol)
CC(C)(C)[C@]1(F)S[C@H](O)[C@H]2CC[C@H](CO)C[C@]2(C)[C@@H]1[N+](=O)[O-],0.0
CC(C)(C)[C@]1(F)S[C@H](O)[C@@H]2CC[C@@H](CO)C[C@@]2(C)[C@H]1[N+](=O)[O-],16.7
CC(C)(C)[C@]1(F)S[C@H](O)[C@H]2CC[C@@H](CO)C[C@]2(C)[C@@H]1[N+](=O)[O-],18.6
CC(C)(C)[C@]1(F)S[C@H](O)[C@@H]2CC[C@@H](CO)C[C@]2(C)[C@@H]1[N+](=O)[O-],33.7

C11H21N3O3S2 (±3 kJ/mol):

isomer,enthalpy above the lowest of these (kJ/mol)
NC(=O)[C@]1(S)CCC[C@@H](S(=O)(=O)[C@H]2CCCCN2)N1,0.0
NC(=O)N1CCO[C@]1(CCO)CS[C@H]1NCCCS1,24.1
CS(=O)(=O)[C@H](NN)N[C@]12SCC[C@H]1C[C@@H]1CCO[C@@H]12,170.9

C13H22O2Si (±3 kJ/mol):

isomer,enthalpy above the lowest of these (kJ/mol)
C[Si](C)(C)C[C@H](O)[C@@H](O)Cc1ccccc1,0.0
CO[C@](O)(C[Si](C)(C)C)c1ccc(C)cc1,11.9
CO[C@](O)(Cc1ccccc1)C[Si](C)(C)C,18.4
Cc1ccc(COCOC[Si](C)(C)C)cc1,87.6
C[Si](C)(C)COCOCCc1ccccc1,92.9